Computed deprotonation enthalpies of CC(=O)N(C)COc1ccccc1 (gas phase, 298.15 K, ±0.6 kcal/mol)

{"ion_formed": "[CH2-]C(=O)N(C)COc1ccccc1", "atom": "C", "deprotonation_enthalpy_kcal_per_mol": 366.1}